Computed vibrations (gas phase, harmonic)

CSC/C(=N\O)[N+](=O)[O-], C3H6N2O3S:

Frequencies (harmonic, cm-1): 39, 62, 81, 129, 185, 234, 242, 297, 351, 424, 454, 516, 559, 689, 722, 756, 789, 861, 886, 984, 1004, 1028, 1145, 1251, 1272, 1365, 1380, 1414, 1453, 1476, 1489, 1612, 1717, 3046, 3100, 3137, 3151, 3167, 3829
Zero-point energy: 2.870 eV
Entropy at 298.15 K (vibrations below 60 cm^-1 counted as 60): 415.9 J/(mol K)
Rotational constants (GHz): 1.653, 1.213, 0.877

CSC/C(=N/O)c1cccs1, C7H9NOS2:

Frequencies (harmonic, cm-1): 33, 50, 78, 120, 165, 177, 217, 247, 292, 342, 363, 403, 468, 510, 568, 605, 669, 705, 722, 724, 766, 775, 847, 867, 879, 922, 976, 984, 1024, 1035, 1094, 1103, 1192, 1259, 1268, 1326, 1361, 1367, 1399, 1460, 1464, 1473, 1488, 1549, 1660, 3047, 3072, 3130, 3139, 3150, 3221, 3235, 3249, 3841
Zero-point energy: 4.096 eV
Entropy at 298.15 K (vibrations below 60 cm^-1 counted as 60): 449.3 J/(mol K)
Rotational constants (GHz): 1.320, 0.611, 0.465

CSC/C(Br)=N\O, C3H6BrNOS:

Frequencies (harmonic, cm-1): 48, 84, 134, 184, 233, 266, 307, 340, 388, 409, 559, 701, 724, 782, 887, 933, 983, 1014, 1102, 1223, 1265, 1364, 1382, 1455, 1474, 1488, 1671, 3047, 3084, 3138, 3148, 3151, 3836
Zero-point energy: 2.530 eV
Entropy at 298.15 K (vibrations below 60 cm^-1 counted as 60): 396.7 J/(mol K)
Rotational constants (GHz): 1.868, 0.995, 0.734

CSC/C(C=O)=N/O, C4H7NO2S:

Frequencies (harmonic, cm-1): 57, 85, 108, 168, 206, 257, 306, 350, 368, 471, 506, 672, 718, 767, 802, 860, 916, 982, 996, 1014, 1086, 1174, 1257, 1291, 1364, 1432, 1459, 1474, 1488, 1512, 1607, 1719, 3001, 3050, 3067, 3131, 3142, 3153, 3426
Zero-point energy: 3.065 eV
Entropy at 298.15 K (vibrations below 60 cm^-1 counted as 60): 394.8 J/(mol K)
Rotational constants (GHz): 2.850, 1.087, 0.941

CSC/C(CC(=O)O)=N/O, C5H9NO3S:

Frequencies (harmonic, cm-1): 18, 61, 89, 123, 131, 166, 191, 256, 291, 346, 355, 403, 438, 503, 534, 620, 651, 668, 722, 778, 859, 894, 909, 958, 985, 995, 1026, 1156, 1180, 1218, 1256, 1286, 1335, 1362, 1399, 1421, 1453, 1458, 1475, 1493, 1706, 1825, 3048, 3054, 3072, 3120, 3124, 3143, 3159, 3775, 3846
Zero-point energy: 3.988 eV
Entropy at 298.15 K (vibrations below 60 cm^-1 counted as 60): 443.5 J/(mol K)
Rotational constants (GHz): 1.409, 0.887, 0.704

CSC/C(O)=N/O, C3H7NO2S:

Frequencies (harmonic, cm-1): 43, 79, 140, 178, 242, 267, 318, 360, 402, 553, 617, 709, 730, 778, 864, 927, 959, 982, 1016, 1186, 1242, 1272, 1344, 1362, 1444, 1473, 1487, 1490, 1722, 3046, 3078, 3136, 3143, 3150, 3747, 3869
Zero-point energy: 2.936 eV
Entropy at 298.15 K (vibrations below 60 cm^-1 counted as 60): 383.2 J/(mol K)
Rotational constants (GHz): 4.046, 1.297, 1.125